Electron affinities of radicals, calculated (isolated molecules, 298.15 K, ±0.02 eV):

| radical | anion | electron affinity (eV) |
| --- | --- | --- |
| CCc1ccc2c(c1)[N]C(C=O)=N2 | CCc1ccc2nc(C=O)[n-]c2c1 | 3.546 |